# Electron affinities of radicals, calculated (isolated molecules, 298.15 K, ±0.5 kcal/mol)

radical: anion; electron affinity (kcal/mol)
- C=C=C[NH]: C=C=C[NH-]; 31.5
- [CH2]C(=O)NCC(=N)c1ccc([N+](=O)[O-])cc1: [CH2-]C(=O)NCC(=N)c1ccc([N+](=O)[O-])cc1; 51.8
- CS[CH]C(=O)C=C(O)B(O)O: CS[CH-]C(=O)C=C(O)B(O)O; 56.2
- CC(=O)[N]CC(=N)c1ccc([N+](=O)[O-])cc1: CC(=O)[N-]CC(=N)c1ccc([N+](=O)[O-])cc1; 80.8
- CSCC(=O)C=C([O])B(O)O: CSCC(=O)C=C([O-])B(O)O; 82.2
- CSCC(=O)C=C(O)B([O])O: CSCC(=O)C=C(O)B([O-])O; 91.5
- CCP([O])(=O)O: CCP(=O)([O-])O; 95.3